# Conformers, computed (isolated molecules, atoms numbered as in the SMILES, hydrogens last, ±0.1 kcal/mol)

## C#CNC(=S)NC=C

| conformer | shape | relative energy (kcal/mol) |
| --- | --- | --- |
| 1 | C2-N3-C4-S5 180°; N3-C4-N6-C7 180°; C4-N6-C7-C8 180° | 0.00 |
| 2 | C2-N3-C4-S5 180°; N3-C4-N6-C7 180°; C4-N6-C7-C8 0° | 3.55 |
| 3 | C2-N3-C4-S5 0°; N3-C4-N6-C7 180°; C4-N6-C7-C8 180° | 6.18 |
| 4 | C2-N3-C4-S5 -2°; N3-C4-N6-C7 -13°; C4-N6-C7-C8 169° | 6.65 |
| 5 | C2-N3-C4-S5 -180°; N3-C4-N6-C7 -1°; C4-N6-C7-C8 -180° | 6.80 |

## CP(C)C#CC[N+](=O)[O-]

| conformer | shape | relative energy (kcal/mol) |
| --- | --- | --- |
| 1 | C5-C6-N7-O8 -90° | 0.00 |
| 2 | C5-C6-N7-O8 -109° | 0.00 |
| 3 | C5-C6-N7-O8 -84° | 0.77 |

## C=C(C)/C=N/N

| conformer | shape | relative energy (kcal/mol) |
| --- | --- | --- |
| 1 | C1-C2-C4-N5 -180°; C4-N5-N6-H13 -29° | 0.00 |
| 2 | C1-C2-C4-N5 -6°; C4-N5-N6-H13 -30° | 3.97 |

## C=C(C)/C=N\N

| conformer | shape | relative energy (kcal/mol) |
| --- | --- | --- |
| 1 | C1-C2-C4-N5 -36°; C4-N5-N6-H13 -155° | 0.00 |
| 2 | C1-C2-C4-N5 -103°; C4-N5-N6-H13 34° | 1.45 |
| 3 | C1-C2-C4-N5 -171°; C4-N5-N6-H13 37° | 1.68 |

## CP(C)[C@H]1CCCC[C@H](NS(=O)(=O)c2cnnc3cccnc23)C1

| conformer | shape | relative energy (kcal/mol) |
| --- | --- | --- |
| 1 | C1-P2-C4-C5 40°; C8-C9-N10-S11 142°; C9-N10-S11-O12 -164°; N10-S11-C14-C15 -128° | 0.00 |
| 2 | C1-P2-C4-C5 174°; C8-C9-N10-S11 107°; C9-N10-S11-O12 -180°; N10-S11-C14-C15 -128° | 0.72 |
| 3 | C1-P2-C4-C5 -53°; C8-C9-N10-S11 158°; C9-N10-S11-O12 -35°; N10-S11-C14-C15 -133° | 2.17 |
| 4 | C1-P2-C4-C5 161°; C8-C9-N10-S11 117°; C9-N10-S11-O12 -48°; N10-S11-C14-C15 -126° | 2.80 |
| 5 | C1-P2-C4-C5 -171°; C8-C9-N10-S11 136°; C9-N10-S11-O12 -174°; N10-S11-C14-C15 -131° | 2.83 |

## C#CCC(=O)C(=O)CN(C)C

| conformer | shape | relative energy (kcal/mol) |
| --- | --- | --- |
| 1 | C2-C3-C4-O5 123°; C3-C4-C6-O7 -35°; C4-C6-C8-N9 -64°; C6-C8-N9-C10 157° | 0.00 |
| 2 | C2-C3-C4-O5 2°; C3-C4-C6-O7 0°; C4-C6-C8-N9 176°; C6-C8-N9-C10 72° | 0.78 |
| 3 | C2-C3-C4-O5 116°; C3-C4-C6-O7 -24°; C4-C6-C8-N9 179°; C6-C8-N9-C10 -167° | 0.87 |
| 4 | C2-C3-C4-O5 0°; C3-C4-C6-O7 0°; C4-C6-C8-N9 180°; C6-C8-N9-C10 -66° | 1.09 |
| 5 | C2-C3-C4-O5 -110°; C3-C4-C6-O7 22°; C4-C6-C8-N9 180°; C6-C8-N9-C10 -166° | 1.18 |